# Enthalpies of isomers (computed, gas phase, 298.15 K)

## C13H12F3NO (±1.2 kJ/mol)

isomer,relative enthalpy (kJ/mol)
C=C[C@@H](C=O)N/C=C/c1ccc(C(F)(F)F)cc1,0.0
C=C[C@@H](C=O)N/C=C\c1ccc(C(F)(F)F)cc1,6.9

## C16H16S (±3 kJ/mol)

isomer,relative enthalpy (kJ/mol)
Cc1ccc(CC(=S)c2ccc(C)cc2)cc1,0.0
Cc1ccc(C(=S)CCc2ccccc2)cc1,6.5
Cc1ccc(CC(=S)Cc2ccccc2)cc1,12.3
CSC/C=C/c1cccc(-c2ccccc2)c1,19.4
SC/C=C/c1cccc(Cc2ccccc2)c1,23.5

## C8H13BN2 (±2 kJ/mol)

isomer,relative enthalpy (kJ/mol)
NCBCc1ccc(N)cc1,0.0
CN(C)CBc1ccncc1,71.3

## C16H19N3O2S2 (±4 kJ/mol)

isomer,relative enthalpy (kJ/mol)
C[C@@H](S)Oc1ccccc1C(=O)N[C@H]1CCCNc2nscc21,0.0
CS[C@@]1(C)CC[C@@H](C(=O)Nc2ccccc2Sc2ncon2)C1,82.3
CO[C@@H]1c2[nH]ncc2S[C@@H]2[C@H]1CC[C@H]2C(=O)N(C)c1cccs1,117.7
CSc1ccc(NN)cc1S(=O)(=O)[C@@H]1CCc2ncccc2C1,125.5

## C13H24 (±1 kJ/mol)

isomer,relative enthalpy (kJ/mol)
C=C[C@@H]1CC[C@@H](C(C)(C)C)[C@@H](C)C1,0.0
C=C[C@@H]1CC[C@@H](C(C)(C)C)[C@H](C)C1,3.5
C=C[C@@H]1CC[C@H](C(C)(C)C)[C@@H](C)C1,10.6
C=C[C@@H]1CC[C@H](C(C)(C)C)[C@H](C)C1,11.3

## C12H14N2O3 (±3 kJ/mol)

isomer,relative enthalpy (kJ/mol)
CC(=O)NC(=O)CCC(=O)c1ccc(N)cc1,0.0
Nc1ccc([C@@H]2C(=O)NC(=O)[C@H]2CCO)cc1,5.4
COc1ccc([C@@H]2C(=O)N[C@@H]2NC(C)=O)cc1,116.6
CN(C)[C@@H]1C(=O)NC(=O)[C@H]1Oc1ccccc1,123.3
O=C1C[C@@H]([N+](=O)[O-])CCN1Cc1ccccc1,312.2
O=C1C[C@@H](Cc2ccccc2)CCN1[N+](=O)[O-],398.6

## C5HN7O6 (±1.2 kJ/mol)

isomer,relative enthalpy (kJ/mol)
N#Cc1nc([N+](=O)[O-])n(/C(=N\OC=O)[N+](=O)[O-])n1,0.0
N#Cc1nc([N+](=O)[O-])n(/C(=N/OC=O)[N+](=O)[O-])n1,13.7

## C7H11NO3S (±2 kJ/mol)

isomer,relative enthalpy (kJ/mol)
COC(=O)[C@@H]1CCN(S)C(=O)C1,0.0
C=C[C@@H](N/C=C\C(=O)O)[S@](C)=O,108.2
CN(C)c1cocc1S(C)(=O)=O,166.1
C[S@@](=O)CC(=O)O/N=C\C1CC1,306.7